Bond lengths and angles of Nc1ccc(F)c(/C=C/c2ccccc2)c1C=O, calculated (isolated molecules, atoms numbered as in the SMILES, hydrogens last):

{"bond": "N1-C2", "length_angstrom": 1.366}
{"bond": "C2:C3", "length_angstrom": 1.406}
{"bond": "C3:C4", "length_angstrom": 1.379}
{"bond": "C4:C5", "length_angstrom": 1.386}
{"bond": "C5-F6", "length_angstrom": 1.349}
{"bond": "C5:C7", "length_angstrom": 1.383}
{"bond": "C7-C8", "length_angstrom": 1.466}
{"bond": "C8=C9", "length_angstrom": 1.343}
{"bond": "C9-C10", "length_angstrom": 1.465}
{"bond": "C10:C11", "length_angstrom": 1.400}
{"bond": "C11:C12", "length_angstrom": 1.386}
{"bond": "C12:C13", "length_angstrom": 1.393}
{"bond": "C13:C14", "length_angstrom": 1.389}
{"bond": "C14:C15", "length_angstrom": 1.390}
{"bond": "C7:C16", "length_angstrom": 1.422}
{"bond": "C16-C17", "length_angstrom": 1.463}
{"bond": "C17=O18", "length_angstrom": 1.223}
{"bond": "C16:C2", "length_angstrom": 1.415}
{"bond": "C15:C10", "length_angstrom": 1.398}

{"angle": "N1-C2-C3", "value_degrees": 119.4}
{"angle": "N1-C2-C16", "value_degrees": 121.7}
{"angle": "C3-C2-C16", "value_degrees": 118.9}
{"angle": "C2-C3-C4", "value_degrees": 120.8}
{"angle": "C3-C4-C5", "value_degrees": 119.4}
{"angle": "C4-C5-F6", "value_degrees": 118.2}
{"angle": "C4-C5-C7", "value_degrees": 122.7}
{"angle": "F6-C5-C7", "value_degrees": 119.1}
{"angle": "C5-C7-C8", "value_degrees": 118.0}
{"angle": "C5-C7-C16", "value_degrees": 117.8}
{"angle": "C8-C7-C16", "value_degrees": 124.2}
{"angle": "C7-C8-C9", "value_degrees": 124.4}
{"angle": "C8-C9-C10", "value_degrees": 126.2}
{"angle": "C9-C10-C11", "value_degrees": 123.1}